Computed conformers (gas phase, atoms numbered as in the SMILES, hydrogens last, ±0.004 eV)

CC(=O)N[C@@H]1CCC[C@@H]1NC(=O)N[C@@H]1CSCN1:

conformer,shape,ΔE (eV)
1,C1-C2-N4-C5 173°; C2-N4-C5-C6 62°; C8-C9-N10-C11 -174°; C9-N10-C11-O12 150°; N10-C11-N13-C14 158°; hydrogen bond N18-H···O12 2.19 Å,0.000
2,C1-C2-N4-C5 177°; C2-N4-C5-C6 50°; C8-C9-N10-C11 163°; C9-N10-C11-O12 -13°; N10-C11-N13-C14 179°; hydrogen bond N10-H···O3 2.15 Å,0.054
3,C1-C2-N4-C5 174°; C2-N4-C5-C6 -162°; C8-C9-N10-C11 75°; C9-N10-C11-O12 -10°; N10-C11-N13-C14 165°; hydrogen bond N10-H···O3 1.97 Å,0.098
4,C1-C2-N4-C5 178°; C2-N4-C5-C6 75°; C8-C9-N10-C11 178°; C9-N10-C11-O12 -13°; N10-C11-N13-C14 173°; hydrogen bond N10-H···O3 2.14 Å; hydrogen bond N18-H···O12 2.19 Å,0.099
5,C1-C2-N4-C5 -179°; C2-N4-C5-C6 -81°; C8-C9-N10-C11 84°; C9-N10-C11-O12 15°; N10-C11-N13-C14 -168°,0.210

CC(=O)N[C@@H]1CCC[C@@H]1NC(=O)N[C@H]1CSCN1:

conformer,shape,ΔE (eV)
1,C1-C2-N4-C5 177°; C2-N4-C5-C6 62°; C8-C9-N10-C11 174°; C9-N10-C11-O12 -13°; N10-C11-N13-C14 168°; hydrogen bond N10-H···O3 2.23 Å,0.000
2,C1-C2-N4-C5 172°; C2-N4-C5-C6 -163°; C8-C9-N10-C11 76°; C9-N10-C11-O12 -10°; N10-C11-N13-C14 -171°; hydrogen bond N10-H···O3 1.93 Å; hydrogen bond N18-H···O12 2.19 Å,0.035
3,C1-C2-N4-C5 -174°; C2-N4-C5-C6 -70°; C8-C9-N10-C11 165°; C9-N10-C11-O12 3°; N10-C11-N13-C14 171°; hydrogen bond N4-H···O12 1.98 Å,0.100
4,C1-C2-N4-C5 176°; C2-N4-C5-C6 62°; C8-C9-N10-C11 176°; C9-N10-C11-O12 -16°; N10-C11-N13-C14 -13°; hydrogen bond N10-H···O3 2.22 Å,0.105
5,C1-C2-N4-C5 -168°; C2-N4-C5-C6 -74°; C8-C9-N10-C11 171°; C9-N10-C11-O12 0°; N10-C11-N13-C14 29°; hydrogen bond N10-H···N18 2.14 Å,0.117

CC(=O)N[C@@H]1CCC[C@H]1NC(=O)N[C@@H]1CSCN1:

conformer,shape,ΔE (eV)
1,C1-C2-N4-C5 -164°; C2-N4-C5-C6 -150°; C8-C9-N10-C11 -160°; C9-N10-C11-O12 22°; N10-C11-N13-C14 -10°; hydrogen bond N10-H···N18 2.00 Å; hydrogen bond N18-H···O3 2.14 Å,0.000
2,C1-C2-N4-C5 -175°; C2-N4-C5-C6 -78°; C8-C9-N10-C11 -161°; C9-N10-C11-O12 4°; N10-C11-N13-C14 -171°; hydrogen bond N4-H···O12 2.04 Å,0.129
3,C1-C2-N4-C5 -176°; C2-N4-C5-C6 -77°; C8-C9-N10-C11 -160°; C9-N10-C11-O12 3°; N10-C11-N13-C14 -169°; hydrogen bond N4-H···O12 2.06 Å,0.171
4,C1-C2-N4-C5 -167°; C2-N4-C5-C6 -157°; C8-C9-N10-C11 -155°; C9-N10-C11-O12 10°; N10-C11-N13-C14 -170°,0.196

CC(=O)N[C@@H]1CCC[C@H]1NC(=O)N[C@H]1CSCN1:

conformer,shape,ΔE (eV)
1,C1-C2-N4-C5 -177°; C2-N4-C5-C6 -154°; C8-C9-N10-C11 -88°; C9-N10-C11-O12 2°; N10-C11-N13-C14 26°; hydrogen bond N10-H···N18 2.15 Å,0.000
2,C1-C2-N4-C5 -177°; C2-N4-C5-C6 -151°; C8-C9-N10-C11 -102°; C9-N10-C11-O12 7°; N10-C11-N13-C14 30°; hydrogen bond N10-H···N18 2.11 Å,0.000
3,C1-C2-N4-C5 177°; C2-N4-C5-C6 -159°; C8-C9-N10-C11 -80°; C9-N10-C11-O12 10°; N10-C11-N13-C14 169°; hydrogen bond N10-H···O3 2.00 Å,0.063
4,C1-C2-N4-C5 177°; C2-N4-C5-C6 -159°; C8-C9-N10-C11 -81°; C9-N10-C11-O12 10°; N10-C11-N13-C14 168°; hydrogen bond N10-H···O3 1.98 Å,0.092

CC(=O)N[C@@H]1CCC[C@@H]1Oc1ccc2ccccc2c1:

conformer,shape,ΔE (eV)
1,C1-C2-N4-C5 -175°; C2-N4-C5-C6 -162°; C8-C9-O10-C11 156°; C9-O10-C11-C12 179°,0.000
2,C1-C2-N4-C5 -172°; C2-N4-C5-C6 -150°; C8-C9-O10-C11 79°; C9-O10-C11-C12 -178°,0.055
3,C1-C2-N4-C5 -175°; C2-N4-C5-C6 -164°; C8-C9-O10-C11 163°; C9-O10-C11-C12 -16°,0.076
4,C1-C2-N4-C5 178°; C2-N4-C5-C6 -95°; C8-C9-O10-C11 74°; C9-O10-C11-C12 66°,0.133

CC(=O)N[C@@H]1CCC[C@H]1Sc1c[nH]nc1CN:

conformer,shape,ΔE (eV)
1,C1-C2-N4-C5 -174°; C2-N4-C5-C6 -130°; C8-C9-S10-C11 54°; C9-S10-C11-C12 87°; N14-C15-C16-N17 34°,0.000
2,C1-C2-N4-C5 177°; C2-N4-C5-C6 63°; C8-C9-S10-C11 74°; C9-S10-C11-C12 -72°; N14-C15-C16-N17 136°; hydrogen bond N4-H···N17 2.19 Å,0.033
3,C1-C2-N4-C5 -175°; C2-N4-C5-C6 -80°; C8-C9-S10-C11 63°; C9-S10-C11-C12 86°; N14-C15-C16-N17 34°,0.089
4,C1-C2-N4-C5 -171°; C2-N4-C5-C6 -77°; C8-C9-S10-C11 61°; C9-S10-C11-C12 -95°; N14-C15-C16-N17 -37°,0.097
5,C1-C2-N4-C5 180°; C2-N4-C5-C6 -173°; C8-C9-S10-C11 162°; C9-S10-C11-C12 -114°; N14-C15-C16-N17 -121°,0.158